Enthalpies of isomers, computed (isolated molecules, 298.15 K)

C7H13NOSi (±0.8 kJ/mol):

{"isomer": "C[Si](C)(C)[C@@H]1O[C@H]1CC#N", "relative_enthalpy_kj_per_mol": 0}
{"isomer": "C[Si](C)(C)[C@@H]1O[C@@H]1CC#N", "relative_enthalpy_kj_per_mol": 6}

C11H21ClN2OS (±3 kJ/mol):

{"isomer": "CCO[C@@]12C[C@@H](Cl)NC[C@@H]1SC[C@@]2(C)NC", "relative_enthalpy_kj_per_mol": 42}
{"isomer": "CN(C)[C@@]12CCC[C@@H](S)N[C@]1(Cl)COCC2", "relative_enthalpy_kj_per_mol": 106}
{"isomer": "CC(C)[C@@]1(Cl)NCS[C@H]2NC[C@@H](O)CC[C@@H]21", "relative_enthalpy_kj_per_mol": 0}

C14H21N3O3S (±1.3 kJ/mol):

{"isomer": "CC[C@@H]1SCNC[C@]1(C=O)[C@@H](O)c1ccnnc1CCO", "relative_enthalpy_kj_per_mol": 13}
{"isomer": "CC[C@@H]1SCNC[C@@]1(C=O)[C@H](O)c1ccnnc1CCO", "relative_enthalpy_kj_per_mol": 5}
{"isomer": "CC[C@@H]1SCNC[C@@]1(C=O)[C@@H](O)c1ccnnc1CCO", "relative_enthalpy_kj_per_mol": 0}
{"isomer": "CC[C@@H]1SCNC[C@]1(C=O)[C@H](O)c1ccnnc1CCO", "relative_enthalpy_kj_per_mol": 7}

C11H16 (±0.9 kJ/mol):

{"isomer": "CC#C/C=C\\C=C/C(C)(C)C", "relative_enthalpy_kj_per_mol": 18}
{"isomer": "CC#C/C=C\\C=C\\C(C)(C)C", "relative_enthalpy_kj_per_mol": 0}
{"isomer": "CC#C/C=C/C=C\\C(C)(C)C", "relative_enthalpy_kj_per_mol": 18}
{"isomer": "CC#C/C=C/C=C/C(C)(C)C", "relative_enthalpy_kj_per_mol": 2}

C4H9O3P (±1.5 kJ/mol):

{"isomer": "CP(C)(=O)CC(=O)O", "relative_enthalpy_kj_per_mol": 33}
{"isomer": "O=P(O)(O)CC1CC1", "relative_enthalpy_kj_per_mol": 0}

C14H14ClN3O4S (±1.4 kJ/mol):

{"isomer": "COCc1ccc(Cl)c(/C(N)=C\\c2nsc(COC(=O)O)n2)c1", "relative_enthalpy_kj_per_mol": 15}
{"isomer": "COCc1ccc(Cl)c(/C(N)=C/c2nsc(COC(=O)O)n2)c1", "relative_enthalpy_kj_per_mol": 0}